Relaxed molecules, calculated positions (Å). Atoms in no particular order

atom x y z
C1 0.491 -0.253 -0.518
H2 -0.739 1.911 0.620
C3 -0.042 2.159 -0.197
F4 -1.218 -2.630 1.656
C5 -0.373 -0.788 0.513
H6 -0.981 -0.145 1.131
H7 1.059 -0.987 -1.078
H8 1.331 1.323 -1.640
H9 0.124 -2.849 0.165
C10 0.653 1.045 -0.845
C11 -0.431 -2.104 0.715
O12 0.124 3.317 -0.521

Bonds of each atom but hydrogen, with their lengths:
C1: C5 1.448, H7 1.084, C10 1.348
C3: H2 1.102, C10 1.464, O12 1.214
F4: C11 1.335
C5: C1 1.448, H6 1.079, C11 1.333
C10: C1 1.348, C3 1.464, H8 1.081
C11: F4 1.335, C5 1.333, H9 1.080
O12: C3 1.214

Double bonds: C1=C10, C3=O12, C5=C11

SMILES: O=C/C=C\C=C\F

Atoms in the order of the SMILES: O12, C3, C10, C1, C5, C11, F4

atom x y z
H1 0.656 1.368 3.499
C2 0.831 -0.979 -4.434
H3 -1.434 2.215 1.363
C4 0.570 -2.001 -3.580
H5 0.142 -1.915 -1.384
C6 0.847 1.125 2.453
H7 0.655 2.056 -2.200
H8 -1.804 1.553 2.963
O9 0.806 0.206 -3.785
N10 0.209 1.255 -0.401
H11 0.271 -1.551 2.555
C12 -0.352 0.405 1.844
H13 -0.831 -0.702 3.641
H14 1.053 2.049 1.914
H15 0.527 -3.046 -3.829
C16 -1.588 1.295 1.925
H17 -1.451 -1.440 2.164
H18 0.804 -0.612 0.336
C19 0.520 -0.055 -2.470
H20 1.047 -0.936 -5.485
H21 -2.461 0.784 1.515
H22 1.740 0.498 2.410
C23 -0.060 0.064 0.383
C24 0.457 1.142 -1.646
C25 -0.605 -0.900 2.593
H26 -0.919 -0.473 -0.038
C27 0.367 -1.405 -2.302

Bonds of each atom but hydrogen, with their lengths:
C2: C4 1.357, O9 1.351, H20 1.074
C4: C2 1.357, H15 1.075, C27 1.425
C6: H1 1.091, C12 1.525, H14 1.089, H22 1.092
O9: C2 1.351, C19 1.371
N10: C23 1.451, C24 1.274
C12: C6 1.525, C16 1.525, C23 1.528, C25 1.526
C16: H3 1.089, H8 1.091, C12 1.525, H21 1.091
C19: O9 1.371, C24 1.455, C27 1.369
C23: N10 1.451, C12 1.528, H18 1.098, H26 1.097
C24: H7 1.087, N10 1.274, C19 1.455
C25: H11 1.092, C12 1.526, H13 1.090, H17 1.091
C27: C4 1.425, H5 1.074, C19 1.369

Double bond: N10=C24
Aromatic bonds: C2:C4, C2:O9, C4:C27, O9:C19, C19:C27

SMILES: CC(C)(C)C/N=C\c1ccco1

Atoms in the order of the SMILES: C6, C12, C16, C25, C23, N10, C24, C19, C27, C4, C2, O9